**Bond dissociation enthalpies, computed (gas phase, 298.15 K, from a machine-learned potential, ±0.6 kcal/mol)**

CC(=O)Oc1cccc(OCO)c1:

{"bond": "C-O", "radicals_formed": "CC(=O)Oc1cccc([O])c1 + [CH2]O", "bond_dissociation_enthalpy_kcal_per_mol": 70.2}
{"bond": "C-O", "radicals_formed": "C[C]=O + [O]c1cccc(OCO)c1", "bond_dissociation_enthalpy_kcal_per_mol": 75.7}
{"bond": "C-C", "radicals_formed": "[CH3] + O=[C]Oc1cccc(OCO)c1", "bond_dissociation_enthalpy_kcal_per_mol": 93.9}
{"bond": "C-H", "radicals_formed": "CC(=O)Oc1cccc(O[CH]O)c1 + [H]", "bond_dissociation_enthalpy_kcal_per_mol": 96.5}
{"bond": "C-O", "radicals_formed": "[CH2]Oc1cccc(OC(C)=O)c1 + [OH]", "bond_dissociation_enthalpy_kcal_per_mol": 98.3}
{"bond": "C-H", "radicals_formed": "[CH2]C(=O)Oc1cccc(OCO)c1 + [H]", "bond_dissociation_enthalpy_kcal_per_mol": 98.5}
{"bond": "C-O", "radicals_formed": "CC([O])=O + OCOc1c[c]ccc1", "bond_dissociation_enthalpy_kcal_per_mol": 100.0}
{"bond": "C-O", "radicals_formed": "CC(=O)Oc1c[c]ccc1 + [O]CO", "bond_dissociation_enthalpy_kcal_per_mol": 100.4}
{"bond": "O-H", "radicals_formed": "CC(=O)Oc1cccc(OC[O])c1 + [H]", "bond_dissociation_enthalpy_kcal_per_mol": 105.7}
{"bond": "C-H", "radicals_formed": "CC(=O)Oc1[c]c(OCO)ccc1 + [H]", "bond_dissociation_enthalpy_kcal_per_mol": 110.7}
{"bond": "C-H", "radicals_formed": "CC(=O)Oc1c[c]cc(OCO)c1 + [H]", "bond_dissociation_enthalpy_kcal_per_mol": 113.0}
{"bond": "C-H", "radicals_formed": "CC(=O)Oc1cc[c]c(OCO)c1 + [H]", "bond_dissociation_enthalpy_kcal_per_mol": 113.9}
{"bond": "C-H", "radicals_formed": "CC(=O)Oc1[c]ccc(OCO)c1 + [H]", "bond_dissociation_enthalpy_kcal_per_mol": 114.9}

CC(=O)Oc1cccc(OCS(C)(=O)=O)c1:

{"bond": "C-S", "radicals_formed": "[CH2]Oc1cccc(OC(C)=O)c1 + C[S](=O)=O", "bond_dissociation_enthalpy_kcal_per_mol": 66.2}
{"bond": "C-O", "radicals_formed": "CC(=O)Oc1cccc([O])c1 + [CH2]S(C)(=O)=O", "bond_dissociation_enthalpy_kcal_per_mol": 66.3}
{"bond": "C-S", "radicals_formed": "CC(=O)Oc1cccc(OC[S](=O)=O)c1 + [CH3]", "bond_dissociation_enthalpy_kcal_per_mol": 72.0}
{"bond": "C-O", "radicals_formed": "C[C]=O + CS(=O)(=O)COc1cccc([O])c1", "bond_dissociation_enthalpy_kcal_per_mol": 76.9}
{"bond": "C-C", "radicals_formed": "[CH3] + CS(=O)(=O)COc1cccc(O[C]=O)c1", "bond_dissociation_enthalpy_kcal_per_mol": 93.7}
{"bond": "C-H", "radicals_formed": "CC(=O)Oc1cccc(O[CH]S(C)(=O)=O)c1 + [H]", "bond_dissociation_enthalpy_kcal_per_mol": 96.8}
{"bond": "C-H", "radicals_formed": "[CH2]C(=O)Oc1cccc(OCS(C)(=O)=O)c1 + [H]", "bond_dissociation_enthalpy_kcal_per_mol": 99.0}
{"bond": "C-O", "radicals_formed": "CC([O])=O + CS(=O)(=O)COc1c[c]ccc1", "bond_dissociation_enthalpy_kcal_per_mol": 100.4}
{"bond": "C-O", "radicals_formed": "CC(=O)Oc1c[c]ccc1 + CS(=O)(=O)C[O]", "bond_dissociation_enthalpy_kcal_per_mol": 102.6}
{"bond": "C-H", "radicals_formed": "[CH2]S(=O)(=O)COc1cccc(OC(C)=O)c1 + [H]", "bond_dissociation_enthalpy_kcal_per_mol": 104.4}
{"bond": "C-H", "radicals_formed": "CC(=O)Oc1[c]c(OCS(C)(=O)=O)ccc1 + [H]", "bond_dissociation_enthalpy_kcal_per_mol": 112.3}
{"bond": "C-H", "radicals_formed": "CC(=O)Oc1c[c]cc(OCS(C)(=O)=O)c1 + [H]", "bond_dissociation_enthalpy_kcal_per_mol": 113.3}
{"bond": "C-H", "radicals_formed": "CC(=O)Oc1cc[c]c(OCS(C)(=O)=O)c1 + [H]", "bond_dissociation_enthalpy_kcal_per_mol": 115.1}
{"bond": "C-H", "radicals_formed": "CC(=O)Oc1[c]ccc(OCS(C)(=O)=O)c1 + [H]", "bond_dissociation_enthalpy_kcal_per_mol": 115.7}

CC(=O)Oc1cccc(OCS)c1:

{"bond": "C-O", "radicals_formed": "CC(=O)Oc1cccc([O])c1 + [CH2]S", "bond_dissociation_enthalpy_kcal_per_mol": 60.5}
{"bond": "C-S", "radicals_formed": "[CH2]Oc1cccc(OC(C)=O)c1 + [SH]", "bond_dissociation_enthalpy_kcal_per_mol": 72.3}
{"bond": "C-O", "radicals_formed": "C[C]=O + [O]c1cccc(OCS)c1", "bond_dissociation_enthalpy_kcal_per_mol": 75.4}
{"bond": "S-H", "radicals_formed": "CC(=O)Oc1cccc(OC[S])c1 + [H]", "bond_dissociation_enthalpy_kcal_per_mol": 87.1}
{"bond": "C-C", "radicals_formed": "[CH3] + O=[C]Oc1cccc(OCS)c1", "bond_dissociation_enthalpy_kcal_per_mol": 93.3}
{"bond": "C-H", "radicals_formed": "CC(=O)Oc1cccc(O[CH]S)c1 + [H]", "bond_dissociation_enthalpy_kcal_per_mol": 94.4}
{"bond": "C-H", "radicals_formed": "[CH2]C(=O)Oc1cccc(OCS)c1 + [H]", "bond_dissociation_enthalpy_kcal_per_mol": 99.2}
{"bond": "C-O", "radicals_formed": "CC([O])=O + SCOc1c[c]ccc1", "bond_dissociation_enthalpy_kcal_per_mol": 100.1}
{"bond": "C-O", "radicals_formed": "CC(=O)Oc1c[c]ccc1 + [O]CS", "bond_dissociation_enthalpy_kcal_per_mol": 100.8}
{"bond": "C-H", "radicals_formed": "CC(=O)Oc1[c]c(OCS)ccc1 + [H]", "bond_dissociation_enthalpy_kcal_per_mol": 110.7}
{"bond": "C-H", "radicals_formed": "CC(=O)Oc1c[c]cc(OCS)c1 + [H]", "bond_dissociation_enthalpy_kcal_per_mol": 113.1}
{"bond": "C-H", "radicals_formed": "CC(=O)Oc1cc[c]c(OCS)c1 + [H]", "bond_dissociation_enthalpy_kcal_per_mol": 114.5}
{"bond": "C-H", "radicals_formed": "CC(=O)Oc1[c]ccc(OCS)c1 + [H]", "bond_dissociation_enthalpy_kcal_per_mol": 115.7}

CC(=O)Oc1cccc(OCc2ccccc2)c1:

{"bond": "C-O", "radicals_formed": "CC(=O)Oc1cccc([O])c1 + [CH2]c1ccccc1", "bond_dissociation_enthalpy_kcal_per_mol": 55.0}
{"bond": "C-O", "radicals_formed": "C[C]=O + [O]c1cccc(OCc2ccccc2)c1", "bond_dissociation_enthalpy_kcal_per_mol": 75.3}
{"bond": "C-H", "radicals_formed": "CC(=O)Oc1cccc(O[CH]c2ccccc2)c1 + [H]", "bond_dissociation_enthalpy_kcal_per_mol": 85.5}
{"bond": "C-C", "radicals_formed": "[CH3] + O=[C]Oc1cccc(OCc2ccccc2)c1", "bond_dissociation_enthalpy_kcal_per_mol": 92.9}
{"bond": "C-H", "radicals_formed": "[CH2]C(=O)Oc1cccc(OCc2ccccc2)c1 + [H]", "bond_dissociation_enthalpy_kcal_per_mol": 99.3}
{"bond": "C-O", "radicals_formed": "CC([O])=O + [c]1cccc(OCc2ccccc2)c1", "bond_dissociation_enthalpy_kcal_per_mol": 100.2}
{"bond": "C-C", "radicals_formed": "[CH2]Oc1cccc(OC(C)=O)c1 + [c]1ccccc1", "bond_dissociation_enthalpy_kcal_per_mol": 100.7}
{"bond": "C-O", "radicals_formed": "CC(=O)Oc1c[c]ccc1 + [O]Cc1ccccc1", "bond_dissociation_enthalpy_kcal_per_mol": 102.6}
{"bond": "C-H", "radicals_formed": "CC(=O)Oc1[c]c(OCc2ccccc2)ccc1 + [H]", "bond_dissociation_enthalpy_kcal_per_mol": 112.1}
{"bond": "C-H", "radicals_formed": "CC(=O)Oc1cccc(OCc2c[c]ccc2)c1 + [H]", "bond_dissociation_enthalpy_kcal_per_mol": 112.6}
{"bond": "C-H", "radicals_formed": "CC(=O)Oc1cccc(OCc2[c]cccc2)c1 + [H]", "bond_dissociation_enthalpy_kcal_per_mol": 112.7}
{"bond": "C-H", "radicals_formed": "CC(=O)Oc1cccc(OCc2cc[c]cc2)c1 + [H]", "bond_dissociation_enthalpy_kcal_per_mol": 112.9}
{"bond": "C-H", "radicals_formed": "CC(=O)Oc1c[c]cc(OCc2ccccc2)c1 + [H]", "bond_dissociation_enthalpy_kcal_per_mol": 113.0}
{"bond": "C-H", "radicals_formed": "CC(=O)Oc1cc[c]c(OCc2ccccc2)c1 + [H]", "bond_dissociation_enthalpy_kcal_per_mol": 113.7}
{"bond": "C-H", "radicals_formed": "CC(=O)Oc1[c]ccc(OCc2ccccc2)c1 + [H]", "bond_dissociation_enthalpy_kcal_per_mol": 115.6}

CC(=O)c1cccc(OCC#N)c1:

{"bond": "C-O", "radicals_formed": "CC(=O)c1cccc([O])c1 + [CH2]C#N", "bond_dissociation_enthalpy_kcal_per_mol": 55.4}
{"bond": "C-C", "radicals_formed": "[CH3] + N#CCOc1cccc([C]=O)c1", "bond_dissociation_enthalpy_kcal_per_mol": 85.6}
{"bond": "C-H", "radicals_formed": "CC(=O)c1cccc(O[CH]C#N)c1 + [H]", "bond_dissociation_enthalpy_kcal_per_mol": 88.9}
{"bond": "C-H", "radicals_formed": "[CH2]C(=O)c1cccc(OCC#N)c1 + [H]", "bond_dissociation_enthalpy_kcal_per_mol": 96.8}
{"bond": "C-C", "radicals_formed": "C[C]=O + N#CCOc1c[c]ccc1", "bond_dissociation_enthalpy_kcal_per_mol": 98.1}
{"bond": "C-O", "radicals_formed": "CC(=O)c1c[c]ccc1 + N#CC[O]", "bond_dissociation_enthalpy_kcal_per_mol": 102.7}
{"bond": "C-H", "radicals_formed": "CC(=O)c1[c]c(OCC#N)ccc1 + [H]", "bond_dissociation_enthalpy_kcal_per_mol": 111.9}
{"bond": "C-H", "radicals_formed": "CC(=O)c1[c]ccc(OCC#N)c1 + [H]", "bond_dissociation_enthalpy_kcal_per_mol": 113.0}
{"bond": "C-H", "radicals_formed": "CC(=O)c1c[c]cc(OCC#N)c1 + [H]", "bond_dissociation_enthalpy_kcal_per_mol": 113.1}
{"bond": "C-C", "radicals_formed": "[CH2]Oc1cccc(C(C)=O)c1 + [C]#N", "bond_dissociation_enthalpy_kcal_per_mol": 113.1}
{"bond": "C-H", "radicals_formed": "CC(=O)c1cc[c]c(OCC#N)c1 + [H]", "bond_dissociation_enthalpy_kcal_per_mol": 113.3}

CC(=O)c1cccc(OCC(=O)O)c1:

{"bond": "C-O", "radicals_formed": "CC(=O)c1cccc([O])c1 + [CH2]C(=O)O", "bond_dissociation_enthalpy_kcal_per_mol": 60.7}
{"bond": "C-C", "radicals_formed": "[CH3] + O=[C]c1cccc(OCC(=O)O)c1", "bond_dissociation_enthalpy_kcal_per_mol": 85.4}
{"bond": "C-C", "radicals_formed": "[CH2]Oc1cccc(C(C)=O)c1 + O=[C]O", "bond_dissociation_enthalpy_kcal_per_mol": 87.6}
{"bond": "C-H", "radicals_formed": "CC(=O)c1cccc(O[CH]C(=O)O)c1 + [H]", "bond_dissociation_enthalpy_kcal_per_mol": 90.1}
{"bond": "C-H", "radicals_formed": "[CH2]C(=O)c1cccc(OCC(=O)O)c1 + [H]", "bond_dissociation_enthalpy_kcal_per_mol": 96.7}
{"bond": "C-C", "radicals_formed": "C[C]=O + O=C(O)COc1c[c]ccc1", "bond_dissociation_enthalpy_kcal_per_mol": 98.6}
{"bond": "C-O", "radicals_formed": "CC(=O)c1c[c]ccc1 + [O]CC(=O)O", "bond_dissociation_enthalpy_kcal_per_mol": 102.4}
{"bond": "C-O", "radicals_formed": "CC(=O)c1cccc(OC[C]=O)c1 + [OH]", "bond_dissociation_enthalpy_kcal_per_mol": 108.7}
{"bond": "O-H", "radicals_formed": "CC(=O)c1cccc(OCC([O])=O)c1 + [H]", "bond_dissociation_enthalpy_kcal_per_mol": 111.1}
{"bond": "C-H", "radicals_formed": "CC(=O)c1[c]c(OCC(=O)O)ccc1 + [H]", "bond_dissociation_enthalpy_kcal_per_mol": 112.3}
{"bond": "C-H", "radicals_formed": "CC(=O)c1[c]ccc(OCC(=O)O)c1 + [H]", "bond_dissociation_enthalpy_kcal_per_mol": 112.9}
{"bond": "C-H", "radicals_formed": "CC(=O)c1c[c]cc(OCC(=O)O)c1 + [H]", "bond_dissociation_enthalpy_kcal_per_mol": 113.0}
{"bond": "C-H", "radicals_formed": "CC(=O)c1cc[c]c(OCC(=O)O)c1 + [H]", "bond_dissociation_enthalpy_kcal_per_mol": 113.3}

CC(=O)c1cccc(OCC(F)(F)F)c1:

{"bond": "C-O", "radicals_formed": "CC(=O)c1cccc([O])c1 + [CH2]C(F)(F)F", "bond_dissociation_enthalpy_kcal_per_mol": 66.7}
{"bond": "C-C", "radicals_formed": "[CH3] + O=[C]c1cccc(OCC(F)(F)F)c1", "bond_dissociation_enthalpy_kcal_per_mol": 85.7}
{"bond": "C-C", "radicals_formed": "[CH2]Oc1cccc(C(C)=O)c1 + F[C](F)F", "bond_dissociation_enthalpy_kcal_per_mol": 95.3}
{"bond": "C-H", "radicals_formed": "[CH2]C(=O)c1cccc(OCC(F)(F)F)c1 + [H]", "bond_dissociation_enthalpy_kcal_per_mol": 96.7}
{"bond": "C-H", "radicals_formed": "CC(=O)c1cccc(O[CH]C(F)(F)F)c1 + [H]", "bond_dissociation_enthalpy_kcal_per_mol": 97.9}
{"bond": "C-C", "radicals_formed": "C[C]=O + FC(F)(F)COc1c[c]ccc1", "bond_dissociation_enthalpy_kcal_per_mol": 98.4}
{"bond": "C-O", "radicals_formed": "CC(=O)c1c[c]ccc1 + [O]CC(F)(F)F", "bond_dissociation_enthalpy_kcal_per_mol": 102.3}
{"bond": "C-H", "radicals_formed": "CC(=O)c1[c]ccc(OCC(F)(F)F)c1 + [H]", "bond_dissociation_enthalpy_kcal_per_mol": 113.0}
{"bond": "C-H", "radicals_formed": "CC(=O)c1c[c]cc(OCC(F)(F)F)c1 + [H]", "bond_dissociation_enthalpy_kcal_per_mol": 113.1}
{"bond": "C-H", "radicals_formed": "CC(=O)c1cc[c]c(OCC(F)(F)F)c1 + [H]", "bond_dissociation_enthalpy_kcal_per_mol": 113.8}
{"bond": "C-H", "radicals_formed": "CC(=O)c1[c]c(OCC(F)(F)F)ccc1 + [H]", "bond_dissociation_enthalpy_kcal_per_mol": 114.9}
{"bond": "C-F", "radicals_formed": "CC(=O)c1cccc(OC[C](F)F)c1 + [F]", "bond_dissociation_enthalpy_kcal_per_mol": 127.1}

CC(=O)c1cccc(OCC2CC2)c1:

{"bond": "C-O", "radicals_formed": "CC(=O)c1cccc([O])c1 + [CH2]C1CC1", "bond_dissociation_enthalpy_kcal_per_mol": 66.0}
{"bond": "C-C", "radicals_formed": "[CH3] + O=[C]c1cccc(OCC2CC2)c1", "bond_dissociation_enthalpy_kcal_per_mol": 85.1}
{"bond": "C-H", "radicals_formed": "CC(=O)c1cccc(O[CH]C2CC2)c1 + [H]", "bond_dissociation_enthalpy_kcal_per_mol": 95.1}
{"bond": "C-H", "radicals_formed": "[CH2]C(=O)c1cccc(OCC2CC2)c1 + [H]", "bond_dissociation_enthalpy_kcal_per_mol": 96.7}
{"bond": "C-C", "radicals_formed": "[CH2]Oc1cccc(C(C)=O)c1 + [CH]1CC1", "bond_dissociation_enthalpy_kcal_per_mol": 97.8}
{"bond": "C-C", "radicals_formed": "C[C]=O + [c]1cccc(OCC2CC2)c1", "bond_dissociation_enthalpy_kcal_per_mol": 98.3}
{"bond": "C-O", "radicals_formed": "CC(=O)c1c[c]ccc1 + [O]CC1CC1", "bond_dissociation_enthalpy_kcal_per_mol": 102.3}
{"bond": "C-H", "radicals_formed": "CC(=O)c1cccc(OC[C]2CC2)c1 + [H]", "bond_dissociation_enthalpy_kcal_per_mol": 107.8}
{"bond": "C-H", "radicals_formed": "CC(=O)c1cccc(OCC2[CH]C2)c1 + [H]", "bond_dissociation_enthalpy_kcal_per_mol": 109.4}
{"bond": "C-H", "radicals_formed": "CC(=O)c1[c]c(OCC2CC2)ccc1 + [H]", "bond_dissociation_enthalpy_kcal_per_mol": 112.5}
{"bond": "C-H", "radicals_formed": "CC(=O)c1c[c]cc(OCC2CC2)c1 + [H]", "bond_dissociation_enthalpy_kcal_per_mol": 112.8}
{"bond": "C-H", "radicals_formed": "CC(=O)c1[c]ccc(OCC2CC2)c1 + [H]", "bond_dissociation_enthalpy_kcal_per_mol": 112.9}
{"bond": "C-H", "radicals_formed": "CC(=O)c1cc[c]c(OCC2CC2)c1 + [H]", "bond_dissociation_enthalpy_kcal_per_mol": 113.9}